# Electron affinities of radicals, computed (isolated molecules, 298.15 K, ±0.5 kcal/mol)

radical	anion	electron affinity (kcal/mol)
[CH2]S(=O)(=O)c1cc2ccc(C(F)(F)F)cc2o1	[CH2-]S(=O)(=O)c1cc2ccc(C(F)(F)F)cc2o1	67.1
CCOB([O])O	CCOB([O-])O	74.8